**Computed geometry and vibrations (isolated molecules, Å, at the energy minimum)**

**C=C[C@@H](N/C=C\OC)c1ccc(N)cc1, C12H16N2O**

31
C=C[C@@H](N/C=C\OC)c1ccc(N)cc1
H -4.2935 0.5857 -0.1046
N -4.6215 -1.8505 -1.1177
H 2.5807 1.1346 -2.6878
H -2.2673 -3.0699 -1.0269
C 1.4324 0.4274 -1.0479
C 0.2202 0.2955 1.0577
H 0.1087 1.3852 1.1395
O 3.7460 0.8111 -0.9722
H 2.2531 0.1185 0.7492
C 2.5525 0.8380 -1.6480
C 4.6982 1.7186 -1.4919
C -2.2144 0.4956 0.4215
H 0.6143 0.0472 4.5134
C -2.2554 -2.0663 -0.6206
C -3.3943 -0.0170 -0.1036
H 0.4116 1.5679 3.4822
H 0.4865 -1.3411 2.5019
H -5.2840 -1.1639 -1.4382
H 5.6124 1.5807 -0.9235
H 4.3543 2.7494 -1.3872
C -3.4274 -1.3061 -0.6343
C -1.0829 -1.5464 -0.0929
C 0.4857 0.4895 3.5364
C -1.0446 -0.2568 0.4359
C 0.4113 -0.2611 2.4394
H -4.4915 -2.5738 -1.8052
H 4.8948 1.5124 -2.5464
N 1.3895 -0.0664 0.2573
H -0.1773 -2.1378 -0.1051
H -2.2064 1.5005 0.8247
H 0.5081 0.3993 -1.6050

Frequencies (harmonic, cm-1): 25, 33, 51, 59, 65, 105, 126, 160, 193, 207, 237, 271, 325, 345, 354, 400, 416, 428, 435, 535, 554, 591, 637, 649, 670, 693, 726, 739, 796, 821, 831, 843, 859, 892, 940, 950, 969, 979, 981, 1016, 1033, 1090, 1104, 1141, 1154, 1158, 1179, 1186, 1193, 1231, 1238, 1282, 1302, 1306, 1312, 1321, 1352, 1369, 1395, 1457, 1470, 1473, 1502, 1504, 1516, 1557, 1635, 1656, 1674, 1691, 1734, 2969, 3014, 3078, 3142, 3150, 3160, 3164, 3169, 3181, 3183, 3193, 3219, 3236, 3553, 3564, 3666
Zero-point energy: 7.114 eV
Entropy at 298.15 K (vibrations below 60 cm^-1 counted as 60): 530.3 J/(mol K)
Rotational constants (GHz): 0.974, 0.286, 0.242

**C=C[C@@H](N/C=C/Oc1ccccc1)C(=C)C, C14H17NO**

33
C=C[C@@H](N/C=C/Oc1ccccc1)C(=C)C
H -1.1674 -0.5806 0.0388
O -0.3160 -2.4830 0.2265
H 1.8366 2.5268 -0.2740
C 0.2926 -3.5487 3.6318
H -1.4542 1.5272 -4.0923
C 1.4047 1.9287 -1.0735
H 0.6863 -1.9090 -2.0314
H -1.7936 2.1531 0.2691
C -0.8970 3.3537 -3.2298
C 0.4527 -1.1998 2.1426
H 1.8708 0.9416 -1.0520
H 1.1195 -0.2846 3.9578
H 0.2300 -4.4637 4.2037
C -0.5140 -1.2919 -0.4455
H -0.3839 -4.4632 1.7984
C 0.7125 -2.3695 4.2447
H 0.9773 -2.3632 5.2919
H 0.5306 -0.2921 1.5614
H 1.6569 2.3918 -2.0290
C 0.7898 -1.2044 3.4951
C -0.0513 -3.5599 2.2893
C 0.0362 -1.1325 -1.6514
C -0.8438 1.1286 -2.0289
H -1.1153 3.9260 -4.1193
H 0.5695 0.1074 -3.1421
C -0.0793 1.8069 -0.9072
N -0.2099 -0.0822 -2.5319
H -1.8228 0.8283 -1.6385
C -1.0842 2.0362 -3.2092
H -0.1998 2.7910 0.9566
H -0.5388 3.8906 -2.3621
C -0.7228 2.2736 0.1635
C 0.0281 -2.3831 1.5470

Frequencies (harmonic, cm-1): 26, 35, 41, 72, 94, 104, 143, 182, 191, 218, 234, 259, 280, 339, 382, 399, 421, 434, 448, 514, 516, 574, 590, 605, 621, 659, 691, 704, 736, 766, 800, 834, 841, 851, 906, 922, 937, 952, 964, 980, 996, 999, 1014, 1015, 1029, 1044, 1053, 1073, 1099, 1121, 1156, 1171, 1189, 1225, 1274, 1297, 1306, 1318, 1327, 1331, 1339, 1352, 1357, 1408, 1447, 1455, 1488, 1491, 1503, 1509, 1529, 1637, 1650, 1689, 1703, 1736, 3007, 3028, 3091, 3126, 3134, 3148, 3160, 3181, 3189, 3193, 3198, 3202, 3206, 3212, 3222, 3243, 3584
Zero-point energy: 7.546 eV
Entropy at 298.15 K (vibrations below 60 cm^-1 counted as 60): 529.9 J/(mol K)
Rotational constants (GHz): 1.271, 0.246, 0.219

**C=C[C@@H](N/C=C/Oc1ccccc1)C(C)=O, C13H15NO2**

31
C=C[C@@H](N/C=C/Oc1ccccc1)C(C)=O
C 1.7481 1.2929 -1.0106
C -0.3987 2.3994 -0.3054
H 0.9713 4.0441 -2.0119
C 1.0135 -4.7751 0.6002
C 0.1315 4.5827 -1.5760
H -0.7399 2.0678 -1.2919
C -1.2454 -3.9256 0.5774
H 1.3888 2.0260 0.9277
C 0.6203 -2.3887 0.5410
H -2.1408 0.4791 1.8788
C -1.2298 -0.3612 0.2042
N -1.3470 2.0096 0.7013
C -1.5728 0.6712 0.9792
H -2.3153 -4.0755 0.5776
H 1.6986 -5.6099 0.6206
H 0.9992 -1.3773 0.5313
H 2.7533 0.9564 -0.8026
O -0.5787 4.5484 0.7019
C 1.4945 -3.4739 0.5673
H 1.3654 1.1283 -2.0105
H -0.6589 -0.2884 -0.7107
C -0.7506 -2.6231 0.5429
H -0.7508 -6.0024 0.6329
H -1.3600 2.6391 1.4878
H -0.6929 4.5438 -2.2897
C -0.3630 -4.9937 0.6081
C -0.3133 3.9269 -0.3019
H 2.5600 -3.2911 0.5669
H 0.3971 5.6179 -1.3878
O -1.6869 -1.6256 0.5274
C 1.0033 1.8778 -0.0754

Frequencies (harmonic, cm-1): 26, 34, 40, 62, 76, 96, 123, 128, 194, 218, 235, 244, 289, 332, 367, 389, 421, 431, 468, 514, 528, 570, 588, 621, 628, 663, 694, 704, 767, 791, 837, 844, 878, 906, 938, 946, 954, 969, 980, 996, 1015, 1017, 1031, 1044, 1081, 1099, 1140, 1156, 1171, 1187, 1196, 1253, 1273, 1302, 1308, 1320, 1332, 1336, 1350, 1356, 1398, 1452, 1473, 1486, 1491, 1511, 1529, 1638, 1650, 1681, 1734, 1779, 3020, 3046, 3122, 3137, 3156, 3168, 3181, 3189, 3192, 3199, 3203, 3208, 3212, 3234, 3601
Zero-point energy: 6.890 eV
Entropy at 298.15 K (vibrations below 60 cm^-1 counted as 60): 536.3 J/(mol K)
Rotational constants (GHz): 1.406, 0.217, 0.197

**C=C[C@@H](N/C=C/Oc1ccccc1)C(F)(F)F, C12H12F3NO**

29
C=C[C@@H](N/C=C/Oc1ccccc1)C(F)(F)F
H -1.6359 2.1252 3.0689
N 1.7631 -1.3871 -1.4004
H 1.4696 -1.6754 2.5669
H 0.4050 -3.3209 1.1346
C 0.9780 -2.5089 0.7053
H -1.9889 3.4958 -1.6631
H -0.4511 0.8470 1.3213
C 1.6888 -3.7720 -1.3191
H -2.9918 4.1063 2.4704
F 1.5574 -3.8974 -2.6367
C -1.9237 3.2131 -0.6224
C -1.1691 2.0944 -0.2756
C -1.0566 1.7006 1.0531
H 2.7520 -1.3863 -1.2082
H 2.1175 -0.7771 1.0870
C -2.5731 3.9337 0.3673
H -3.1586 4.8006 0.0957
H -0.7456 -0.4981 -0.5618
C -2.4801 3.5450 1.7026
C 1.5558 -1.6071 1.4928
C 1.1870 -0.1181 -1.4151
C -1.7220 2.4319 2.0359
C -0.0535 0.1878 -1.0330
F 1.1247 -4.8452 -0.7557
O -0.5495 1.4444 -1.3103
H 0.0397 -2.4907 -1.2128
F 2.9981 -3.8109 -1.0393
H 1.8084 0.6555 -1.8441
C 1.0544 -2.4861 -0.8044

Frequencies (harmonic, cm-1): 25, 34, 40, 66, 72, 105, 128, 179, 212, 228, 247, 279, 337, 364, 377, 406, 419, 421, 496, 514, 549, 573, 581, 591, 621, 639, 692, 704, 742, 767, 801, 838, 847, 907, 911, 934, 956, 959, 981, 998, 1015, 1019, 1021, 1044, 1099, 1114, 1154, 1170, 1180, 1190, 1225, 1251, 1274, 1296, 1317, 1324, 1331, 1336, 1354, 1358, 1385, 1450, 1491, 1529, 1530, 1638, 1650, 1695, 1740, 3047, 3155, 3176, 3179, 3184, 3191, 3200, 3203, 3208, 3213, 3248, 3597
Zero-point energy: 6.033 eV
Entropy at 298.15 K (vibrations below 60 cm^-1 counted as 60): 531.8 J/(mol K)
Rotational constants (GHz): 1.274, 0.178, 0.167